## Calculated bonds broken and formed (gas phase, 298.15 K, bond dissociation enthalpies in kJ/mol, machine-learned potential, ±2 kJ/mol)

CC(C)c1ncc(S(C)(=O)=O)cn1 + Cl → CC(C)c1ncc(S(C)(=O)=O)c(Cl)n1 + [H][H]: ΔH 66 kJ/mol
  broken: C-H in CC(C)c1ncc(S(C)(=O)=O)cn1 448, Cl-H in Cl 431
  formed: C-Cl in CC(C)c1ncc(S(C)(=O)=O)c(Cl)n1 378, H-H in [H][H] 435

CCc1cnc(-c2ccccc2)nc1 + Cl → CCl + Cc1cnc(-c2ccccc2)nc1: ΔH 31 kJ/mol
  broken: C-C in CCc1cnc(-c2ccccc2)nc1 323, Cl-H in Cl 431
  formed: C-Cl in CCl 350, C-H in Cc1cnc(-c2ccccc2)nc1 373